**Conformers (computed, gas phase, atoms numbered as in the SMILES, hydrogens last, machine-learned potential, ±0.1 kcal/mol)**

**O=C([C@H]1CC[C@H]2OCC[C@H]2C1)N1CCCC1**

conformer: shape | ΔE (kcal/mol)
1: O1-C2-C3-C4 -92°; O1-C2-N12-C13 176° | 0.00
2: O1-C2-C3-C4 -28°; O1-C2-N12-C13 1° | 0.40
3: O1-C2-C3-C4 -33°; O1-C2-N12-C13 0° | 0.48
4: O1-C2-C3-C4 -33°; O1-C2-N12-C13 180° | 0.48
5: O1-C2-C3-C4 -108°; O1-C2-N12-C13 -174° | 0.61

**O=C(Cc1ccccc1)C(=O)Cc1ccco1**

1: O1-C2-C3-C4 -111°; C2-C3-C4-C5 -103°; O1-C2-C10-O11 -145°; C2-C10-C12-C13 65°; C10-C12-C13-C14 -114° | 0.00
2: O1-C2-C3-C4 105°; C2-C3-C4-C5 -88°; O1-C2-C10-O11 146°; C2-C10-C12-C13 -69°; C10-C12-C13-C14 92° | 0.18
3: O1-C2-C3-C4 -110°; C2-C3-C4-C5 -100°; O1-C2-C10-O11 -152°; C2-C10-C12-C13 64°; C10-C12-C13-C14 40° | 0.24
4: O1-C2-C3-C4 -101°; C2-C3-C4-C5 -98°; O1-C2-C10-O11 -165°; C2-C10-C12-C13 -175°; C10-C12-C13-C14 -105° | 1.75